# Vibrations (calculated, isolated molecules, harmonic)

## CC(C)(C)/C(=C/[C@]12CCN[C@@H]1[C@H](C(=O)O)C2)c1ccnc(Br)c1, C18H23BrN2O2

Frequencies (harmonic, cm-1): 18, 23, 36, 59, 74, 89, 101, 115, 134, 164, 173, 193, 211, 240, 245, 264, 270, 299, 308, 309, 327, 338, 360, 367, 383, 392, 436, 442, 456, 492, 534, 554, 556, 632, 640, 652, 668, 681, 711, 747, 753, 762, 788, 801, 820, 836, 841, 875, 888, 898, 903, 918, 936, 949, 953, 956, 964, 965, 990, 997, 1004, 1028, 1049, 1052, 1065, 1076, 1102, 1104, 1135, 1144, 1154, 1167, 1208, 1226, 1228, 1235, 1242, 1248, 1251, 1254, 1260, 1287, 1295, 1305, 1319, 1336, 1355, 1390, 1396, 1398, 1400, 1406, 1412, 1428, 1454, 1488, 1492, 1494, 1496, 1498, 1502, 1511, 1516, 1520, 1532, 1572, 1628, 1687, 1823, 2984, 3025, 3028, 3032, 3060, 3068, 3087, 3096, 3100, 3104, 3107, 3109, 3111, 3113, 3123, 3127, 3185, 3200, 3204, 3210, 3212, 3527, 3558
Zero-point energy: 241.6 kcal/mol
Entropy at 298.15 K (vibrations below 60 cm^-1 counted as 60): 638.5 J/(mol K)
Rotational constants (GHz): 0.319, 0.142, 0.128

## CC(C)(C)/C(=C/[C@]12CCN[C@@H]1[C@@H](C(=O)O)C2)c1ccnc(Br)c1, C18H23BrN2O2

Frequencies (harmonic, cm-1): 12, 18, 33, 36, 54, 64, 87, 96, 126, 144, 167, 181, 194, 212, 233, 263, 269, 293, 298, 308, 311, 328, 332, 345, 382, 384, 400, 437, 460, 472, 516, 554, 562, 605, 622, 633, 655, 671, 676, 713, 740, 751, 779, 790, 824, 843, 854, 870, 891, 904, 912, 915, 944, 946, 955, 961, 965, 975, 992, 1000, 1006, 1036, 1048, 1049, 1056, 1073, 1103, 1113, 1139, 1143, 1152, 1164, 1190, 1210, 1222, 1231, 1233, 1242, 1249, 1253, 1263, 1291, 1294, 1305, 1308, 1329, 1350, 1376, 1394, 1396, 1398, 1404, 1421, 1427, 1469, 1487, 1494, 1494, 1496, 1498, 1501, 1510, 1512, 1519, 1528, 1573, 1628, 1682, 1810, 2983, 3026, 3028, 3033, 3052, 3065, 3082, 3096, 3101, 3102, 3110, 3111, 3113, 3116, 3124, 3137, 3176, 3181, 3183, 3201, 3214, 3542, 3764
Zero-point energy: 241.0 kcal/mol
Entropy at 298.15 K (vibrations below 60 cm^-1 counted as 60): 655.4 J/(mol K)
Rotational constants (GHz): 0.289, 0.122, 0.110

## CC(C)(C)/C(=C\[C@]12CCN[C@H]1[C@H](C(=O)O)C2)c1ccnc(Br)c1, C18H23BrN2O2

Frequencies (harmonic, cm-1): 14, 19, 30, 37, 56, 74, 78, 117, 138, 156, 161, 171, 194, 212, 237, 253, 262, 276, 285, 295, 302, 327, 332, 355, 384, 393, 411, 427, 444, 460, 479, 570, 593, 601, 618, 640, 647, 665, 678, 715, 741, 747, 768, 782, 835, 853, 865, 868, 880, 894, 904, 943, 946, 952, 955, 961, 982, 985, 991, 1003, 1017, 1031, 1048, 1052, 1066, 1070, 1103, 1129, 1134, 1140, 1164, 1170, 1190, 1208, 1233, 1240, 1242, 1244, 1248, 1255, 1270, 1283, 1295, 1300, 1313, 1331, 1350, 1378, 1395, 1399, 1401, 1410, 1419, 1432, 1437, 1470, 1486, 1488, 1492, 1494, 1496, 1510, 1514, 1528, 1529, 1575, 1628, 1678, 1805, 2966, 3030, 3033, 3042, 3062, 3067, 3077, 3100, 3102, 3103, 3104, 3106, 3110, 3120, 3124, 3124, 3152, 3173, 3182, 3207, 3211, 3539, 3768
Zero-point energy: 241.0 kcal/mol
Entropy at 298.15 K (vibrations below 60 cm^-1 counted as 60): 655.3 J/(mol K)
Rotational constants (GHz): 0.334, 0.099, 0.097

## CC(C)(C)/C(=C\c1ccccc1)c1cnon1, C14H16N2O

Frequencies (harmonic, cm-1): 33, 39, 52, 63, 76, 121, 171, 202, 240, 251, 268, 284, 298, 319, 346, 384, 396, 411, 429, 476, 509, 591, 626, 633, 645, 673, 711, 726, 770, 811, 860, 862, 873, 889, 894, 917, 931, 948, 955, 964, 969, 990, 1007, 1017, 1018, 1048, 1051, 1057, 1079, 1097, 1173, 1198, 1211, 1235, 1244, 1258, 1275, 1307, 1352, 1368, 1399, 1403, 1425, 1436, 1460, 1476, 1485, 1492, 1498, 1510, 1516, 1528, 1531, 1590, 1623, 1647, 1684, 3031, 3034, 3040, 3104, 3105, 3111, 3118, 3130, 3140, 3149, 3176, 3180, 3190, 3199, 3209, 3273
Zero-point energy: 170.8 kcal/mol
Entropy at 298.15 K (vibrations below 60 cm^-1 counted as 60): 526.6 J/(mol K)
Rotational constants (GHz): 0.922, 0.276, 0.245